Relaxed molecules: calculated positions (Å); atoms in no particular order

24
C9H12OS2
H 2.838 0.675 1.572
C -1.562 -1.152 2.204
H 2.170 -2.260 -1.473
C 1.920 -1.318 -1.007
H -2.047 -0.104 -1.013
C 0.888 -0.543 -1.522
C 0.542 0.674 -0.933
C -1.966 0.979 -0.939
S -2.168 1.422 0.822
C 2.295 0.330 0.704
H -0.256 -1.015 0.788
H -1.970 -1.970 2.798
C 1.259 1.102 0.185
C 2.626 -0.884 0.111
C -0.617 1.470 -1.469
H -2.784 1.433 -1.495
H 0.338 -0.888 -2.389
H -0.490 2.526 -1.228
H 3.424 -1.489 0.518
S -3.028 -0.221 1.651
H -0.639 1.394 -2.558
H 1.000 2.041 0.654
H -0.976 -0.489 2.840
O -0.798 -1.709 1.180

Bonds of each atom but hydrogen, with their lengths:
C2: H12 1.090, S20 1.823, H23 1.090, O24 1.394
C4: H3 1.080, C6 1.390, C14 1.392
C6: C4 1.390, C7 1.396, H17 1.083
C7: C6 1.396, C13 1.395, C15 1.505
C8: H5 1.089, S9 1.827, C15 1.530, H16 1.088
S9: C8 1.827, S20 2.031
C10: H1 1.080, C13 1.392, C14 1.391
C13: C7 1.395, C10 1.392, H22 1.081
C14: C4 1.392, C10 1.391, H19 1.081
C15: C7 1.505, C8 1.530, H18 1.091, H21 1.092
S20: C2 1.823, S9 2.031
O24: C2 1.394, H11 0.964

Aromatic bonds: C4:C6, C4:C14, C6:C7, C7:C13, C10:C13, C10:C14

SMILES: OCSSCCc1ccccc1

Atoms in the order of the SMILES: O24, C2, S20, S9, C8, C15, C7, C13, C10, C14, C4, C6


32
C15H15NO
C -3.012 0.421 0.279
H -3.785 4.384 -2.043
C 2.043 -1.037 1.843
C 0.749 -1.705 -0.093
C 3.220 -1.534 1.281
H 0.150 3.341 -1.542
H 2.079 -0.578 2.824
C -0.481 -1.803 -0.877
C 4.523 -1.446 2.021
C -1.225 1.932 -0.686
H -2.495 -1.370 -1.347
H 4.520 -2.096 2.896
H 1.891 -2.675 -1.628
C 1.927 -2.213 -0.650
H -0.453 1.267 -0.325
C -3.509 2.538 -0.983
H 5.355 -1.743 1.386
C 0.829 -1.118 1.179
H -0.064 -0.732 1.645
H 4.708 -0.430 2.370
N -1.782 3.965 -1.851
O -1.971 -0.518 0.467
C 3.140 -2.127 0.022
C -1.676 -1.246 -0.648
H -3.339 0.705 1.279
C -0.890 3.096 -1.371
C -3.070 3.674 -1.649
H -0.420 -2.383 -1.788
H -3.858 -0.051 -0.230
C -2.568 1.643 -0.482
H -4.569 2.360 -0.859
H 4.035 -2.523 -0.439

Bonds of each atom but hydrogen, with their lengths:
C1: O22 1.414, H25 1.090, H29 1.094, C30 1.506
C3: C5 1.396, H7 1.084, C18 1.386
C4: C8 1.462, C14 1.399, C18 1.403
C5: C3 1.396, C9 1.501, C23 1.394
C8: C4 1.462, C24 1.338, H28 1.082
C9: C5 1.501, H12 1.090, H17 1.088, H20 1.090
C10: H15 1.081, C26 1.392, C30 1.389
C14: C4 1.399, H13 1.082, C23 1.389
C16: C27 1.388, C30 1.392, H31 1.082
C18: C3 1.386, C4 1.403, H19 1.079
N21: C26 1.335, C27 1.336
O22: C1 1.414, C24 1.364
C23: C5 1.394, C14 1.389, H32 1.082
C24: C8 1.338, H11 1.084, O22 1.364
C26: H6 1.082, C10 1.392, N21 1.335
C27: H2 1.082, C16 1.388, N21 1.336
C30: C1 1.506, C10 1.389, C16 1.392

Double bond: C8=C24
Aromatic bonds: C3:C5, C3:C18, C4:C14, C4:C18, C5:C23, C10:C26, C10:C30, C14:C23, C16:C27, C16:C30, N21:C26, N21:C27

C8=C24 Z: C4 and O22 on the same side

SMILES: Cc1ccc(/C=C\OCc2ccncc2)cc1

Atoms in the order of the SMILES: C9, C5, C23, C14, C4, C8, C24, O22, C1, C30, C16, C27, N21, C26, C10, C18, C3